# Electron affinities of radicals, computed (gas phase, 298.15 K, machine-learned potential, ±0.7 kcal/mol)

radical	anion	electron affinity (kcal/mol)
COC(=Nc1nc(CC[O])c(N(C)C)o1)c1ncco1	COC(=Nc1nc(CC[O-])c(N(C)C)o1)c1ncco1	52.5
COC(=O)C(=Cc1cccnc1)CC1=c2ncccc2=N[N]1	COC(=O)C(=Cc1cccnc1)Cc1[n-]nc2cccnc12	76.1